Tautomers, calculated (gas phase, 298.15 K, ±1.5 kJ/mol):

| tautomer A | tautomer B | ΔH (A to B) (kJ/mol) | ΔG (A to B) (kJ/mol) | B at equilibrium (%) |
| --- | --- | --- | --- | --- |
| O=NC(CF)C(=O)O | O=C(O)C(CF)=NO | -63.2 | -60.3 | >99 |